**Reaction enthalpies from bond strengths (computed, gas phase, 298.15 K, bond dissociation enthalpies in kcal/mol, machine-learned potential, ±0.5 kcal/mol)**

CC(CO)CCCN + F → OCF + CCCCCN
Broken: C-C in CC(CO)CCCN 85.0, F-H in F 136.3
Formed: C-F in OCF 116.6, C-H in CCCCCN 98.7
ΔH = 221.3 - 215.3 = 6.0 kcal/mol